## Computed reaction enthalpies from bond strengths (isolated molecules, 298.15 K, bond dissociation enthalpies in kJ/mol, machine-learned potential, ±3 kJ/mol)

OB(O)n1nnnc1CCc1ccnnc1 + CCl -> C + OB(O)n1nnnc1CCc1cnnc(Cl)c1; broken H-C in OB(O)n1nnnc1CCc1ccnnc1 456.0, C-Cl in CCl 349.7; formed H-C in C 438.0, C-Cl in OB(O)n1nnnc1CCc1cnnc(Cl)c1 389.0; ΔH 805.7 - 827.0 = -21.3 kJ/mol

OB(OCCl)n1ncnn1 + OO -> OB(O)n1ncnn1 + OOCCl; broken B-O in OB(OCCl)n1ncnn1 575.8, O-O in OO 209.5; formed B-O in OB(O)n1ncnn1 637.2, O-O in OOCCl 183.7; ΔH 785.3 - 820.9 = -35.6 kJ/mol